A relaxed molecule, computed positions (Å). Atoms in no particular order

atom x y z
H1 -1.892 -0.614 -1.038
H2 0.051 1.759 -3.006
C3 -0.131 0.769 -3.429
H4 -0.432 0.860 -4.466
N5 0.424 -0.630 3.495
H6 -1.451 -1.575 0.870
C7 0.147 -0.119 0.724
O8 -1.203 0.128 -2.761
C9 -1.024 -0.119 -1.451
C10 0.045 0.190 -0.703
H11 1.813 1.209 1.042
H12 0.779 0.172 -3.357
C13 -0.685 -1.022 1.393
C14 1.130 0.504 1.494
C15 -0.511 -1.231 2.752
H16 0.881 0.721 -1.135
H17 -1.153 -1.928 3.276
H18 1.987 0.705 3.451
C19 1.226 0.221 2.851

Bonds of each atom but hydrogen, with their lengths:
C3: H2 1.092, H4 1.084, O8 1.416, H12 1.091
N5: C15 1.337, C19 1.335
C7: C10 1.464, C13 1.398, C14 1.395
O8: C3 1.416, C9 1.345
C9: H1 1.081, O8 1.345, C10 1.341
C10: C7 1.464, C9 1.341, H16 1.081
C13: H6 1.080, C7 1.398, C15 1.386
C14: C7 1.395, H11 1.081, C19 1.390
C15: N5 1.337, C13 1.386, H17 1.083
C19: N5 1.335, C14 1.390, H18 1.083

Double bond: C9=C10
Aromatic bonds: N5:C15, N5:C19, C7:C13, C7:C14, C13:C15, C14:C19

SMILES: CO/C=C/c1ccncc1

Atoms in the order of the SMILES: C3, O8, C9, C10, C7, C13, C15, N5, C19, C14